# Reaction thermochemistry (calculated, gas phase, 298.15 K, from a machine-learned potential, ±0.7 kcal/mol)

reaction: type, ΔH (kcal/mol), ΔG (kcal/mol), log10 K
CC(=O)CSC(=O)C[N+](=O)[O-] + OO ⇌ CC(=O)CS(=O)C(=O)C[N+](=O)[O-] + O: oxidation of the sulfur atom with hydrogen peroxide, -42.6, -40.8, 29.9
CC(=O)CSC(=O)C[N+](=O)[O-] + C ⇌ CC(C)=O + CSC(=O)C[N+](=O)[O-]: exchange of groups with methane, 1.7, -1.4, 1.0
CC(=O)CSC(=O)C[N+](=O)[O-] + ClCl ⇌ CC(=O)C(Cl)SC(=O)C[N+](=O)[O-] + Cl: chlorination of a saturated carbon, -23.1, -22.9, 16.8
CC(=O)CSC(=O)C[N+](=O)[O-] + NO ⇌ CC(CSC(=O)C[N+](=O)[O-])=NO + O: oxime formation, -11.4, -10.0, 7.3
CC(=O)NCSC(=O)CB(O)O + C ⇌ CB(O)O + CC(=O)NCSC(C)=O: exchange of groups with methane, 5.6, 1.6, -1.2
CC(=O)NCSC(=O)CB(O)O + C ⇌ CC(=O)NCSC=O + CCB(O)O: exchange of groups with methane, 19.1, 16.6, -12.2
CC(=O)NCSC(=O)CB(O)O + O ⇌ CC(=O)O + NCSC(=O)CB(O)O: hydrolysis of the C(=O)-N bond, 4.4, 3.0, -2.2
CC(=O)NCSC(=O)CC1CO1 + C ⇌ CC(=O)NCSC(C)=O + CC1CO1: exchange of groups with methane, 1.1, -1.7, 1.2
CC(=O)NCSC(=O)CC1CO1 + OO ⇌ CC(=O)NCS(=O)C(=O)CC1CO1 + O: oxidation of the sulfur atom with hydrogen peroxide, -41.6, -39.6, 29.0
CC(=O)NCSC(=O)CC1CO1 + ClCl ⇌ CC(=O)NCSC(=O)CC1(Cl)CO1 + Cl: chlorination of a saturated carbon, -30.7, -29.7, 21.7
CC(=O)NCSC(=O)CC1CO1 + O ⇌ CC(=O)O + NCSC(=O)CC1CO1: hydrolysis of the C(=O)-N bond, 4.7, 3.3, -2.4
CC(=O)NCSC(=O)C[N+](=O)[O-] + O ⇌ CC(=O)O + NCSC(=O)C[N+](=O)[O-]: hydrolysis of the C(=O)-N bond, 4.4, 2.9, -2.1
CC(=O)NCSC(=O)C[N+](=O)[O-] + 3 [H][H] ⇌ CC(=O)NCSC(=O)CN + 2 O: reduction of the nitro group with hydrogen, -109.6, -106.7, 78.2
CC(=O)NCSC(=O)C[N+](=O)[O-] + C ⇌ CC(=O)NCSC(C)=O + C[N+](=O)[O-]: exchange of groups with methane, -2.8, -6.2, 4.6
CC(=O)NCSC(=O)C[N+](=O)[O-] + ClCl ⇌ CC(=O)NC(Cl)SC(=O)C[N+](=O)[O-] + Cl: chlorination of a saturated carbon, -21.6, -21.4, 15.7